## Enthalpies of homolysis (calculated, gas phase, 298.15 K, some bonds left out, machine-learned potential, ±1.9 kJ/mol)

### ON=Cn1nnnc1S

bond,radicals formed,enthalpy of homolysis (kJ/mol)
N-O,[OH] + [N]=Cn1nnnc1S,271
S-H,ON=Cn1nnnc1[S] + [H],365
O-H,[O]N=Cn1nnnc1S + [H],372
C-N,[CH]=NO + SC1=NN=N[N]1,390
C-S,ON=Cn1[c]nnn1 + [SH],400

### ONC#CC1CNC1

bond,radicals formed,enthalpy of homolysis (kJ/mol)
N-O,[OH] + [NH]C#CC1CNC1,178
N-H,O[N]C#CC1CNC1 + [H],309
O-H,[O]NC#CC1CNC1 + [H],318
C-H,ONC#C[C]1CNC1 + [H],370
N-H,ONC#CC1C[N]C1 + [H],393
C-H,ONC#CC1[CH]NC1 + [H],397
C-N,[NH]O + [C]#CC1CNC1,411
C-C,[C]#CNO + [CH]1CNC1,457

### ONC1CC(Cl)N1

bond,radicals formed,enthalpy of homolysis (kJ/mol)
N-O,[OH] + [NH]C1CC(Cl)N1,268
C-N,[NH]O + ClC1C[CH]N1,304
O-H,[O]NC1CC(Cl)N1 + [H],324
N-H,O[N]C1CC(Cl)N1 + [H],348
C-Cl,ONC1C[CH]N1 + [Cl],351
C-H,ONC1C[C](Cl)N1 + [H],396
C-H,ON[C]1CC(Cl)N1 + [H],405
N-H,ONC1CC(Cl)[N]1 + [H],424
C-H,ONC1[CH]C(Cl)N1 + [H],431

### ONC1CCCC(O)N1

bond,radicals formed,enthalpy of homolysis (kJ/mol)
N-O,[OH] + [NH]C1CCCC(O)N1,273
C-N,[NH]O + OC1CCC[CH]N1,283
O-H,[O]NC1CCCC(O)N1 + [H],322
N-H,O[N]C1CCCC(O)N1 + [H],356
C-H,ONC1CCC[C](O)N1 + [H],389
C-H,ON[C]1CCCC(O)N1 + [H],389
C-O,ONC1CCC[CH]N1 + [OH],390
N-H,ONC1CCCC(O)[N]1 + [H],407
C-H,ONC1C[CH]CC(O)N1 + [H],414
C-H,ONC1[CH]CCC(O)N1 + [H],421
C-H,ONC1CC[CH]C(O)N1 + [H],425
O-H,[O]C1CCCC(NO)N1 + [H],443

### ONC1CCCCN1

bond,radicals formed,enthalpy of homolysis (kJ/mol)
N-O,[OH] + [NH]C1CCCCN1,274
C-N,[NH]O + [CH]1CCCCN1,285
O-H,[O]NC1CCCCN1 + [H],319
N-H,O[N]C1CCCCN1 + [H],352
C-H,ONC1CCC[CH]N1 + [H],385
C-H,ON[C]1CCCCN1 + [H],385
N-H,ONC1CCCC[N]1 + [H],405
C-H,ONC1C[CH]CCN1 + [H],414
C-H,ONC1CC[CH]CN1 + [H],421
C-H,ONC1[CH]CCCN1 + [H],422

### ONC1CCCCS1

bond,radicals formed,enthalpy of homolysis (kJ/mol)
N-O,[OH] + [NH]C1CCCCS1,252
C-N,[NH]O + [CH]1CCCCS1,264
O-H,[O]NC1CCCCS1 + [H],305
N-H,O[N]C1CCCCS1 + [H],340
C-H,ON[C]1CCCCS1 + [H],370
C-H,ONC1CCC[CH]S1 + [H],386
C-H,ONC1[CH]CCCS1 + [H],406
C-H,ONC1CC[CH]CS1 + [H],407
C-H,ONC1C[CH]CCS1 + [H],410

### ONC1CCCCSC1

bond,radicals formed,enthalpy of homolysis (kJ/mol)
N-O,[OH] + [NH]C1CCCCSC1,271
C-N,[NH]O + [CH]1CCCCSC1,290
O-H,[O]NC1CCCCSC1 + [H],316
N-H,O[N]C1CCCCSC1 + [H],345
C-H,ONC1[CH]SCCCC1 + [H],389
C-H,ON[C]1CCCCSC1 + [H],390
C-H,ONC1CCC[CH]SC1 + [H],398
C-H,ONC1[CH]CCCSC1 + [H],405
C-H,ONC1CC[CH]CSC1 + [H],407
C-H,ONC1C[CH]CCSC1 + [H],411

### ONC1CCCNC1

bond,radicals formed,enthalpy of homolysis (kJ/mol)
N-O,[OH] + [NH]C1CCCNC1,264
C-N,[NH]O + [CH]1CCCNC1,299
O-H,[O]NC1CCCNC1 + [H],313
N-H,O[N]C1CCCNC1 + [H],339
C-H,ONC1CC[CH]NC1 + [H],387
C-H,ONC1[CH]NCCC1 + [H],391
C-H,ON[C]1CCCNC1 + [H],396
N-H,ONC1CCC[N]C1 + [H],398
C-H,ONC1C[CH]CNC1 + [H],414
C-H,ONC1[CH]CCNC1 + [H],414